# Calculated bond lengths and angles of CC(C)(CC(=O)c1ccccc1)[C@@H](O[C@@H]1CNCN1)C(=O)O (isolated molecules, atoms numbered as in the SMILES, hydrogens last)

{"bond": "C1-C2", "length_angstrom": 1.531}
{"bond": "C2-C3", "length_angstrom": 1.529}
{"bond": "C2-C4", "length_angstrom": 1.532}
{"bond": "C4-C5", "length_angstrom": 1.513}
{"bond": "C5=O6", "length_angstrom": 1.215}
{"bond": "C5-C7", "length_angstrom": 1.500}
{"bond": "C7:C8", "length_angstrom": 1.397}
{"bond": "C8:C9", "length_angstrom": 1.387}
{"bond": "C9:C10", "length_angstrom": 1.393}
{"bond": "C10:C11", "length_angstrom": 1.390}
{"bond": "C11:C12", "length_angstrom": 1.391}
{"bond": "C2-C13", "length_angstrom": 1.547}
{"bond": "C13-O14", "length_angstrom": 1.407}
{"bond": "O14-C15", "length_angstrom": 1.424}
{"bond": "C15-C16", "length_angstrom": 1.523}
{"bond": "C16-N17", "length_angstrom": 1.462}
{"bond": "N17-C18", "length_angstrom": 1.452}
{"bond": "C18-N19", "length_angstrom": 1.483}
{"bond": "C13-C20", "length_angstrom": 1.523}
{"bond": "C20=O21", "length_angstrom": 1.203}
{"bond": "C20-O22", "length_angstrom": 1.351}
{"bond": "C12:C7", "length_angstrom": 1.396}
{"bond": "N19-C15", "length_angstrom": 1.446}

{"angle": "C1-C2-C3", "value_degrees": 109.8}
{"angle": "C1-C2-C4", "value_degrees": 111.1}
{"angle": "C1-C2-C13", "value_degrees": 106.6}
{"angle": "C3-C2-C4", "value_degrees": 111.6}
{"angle": "C3-C2-C13", "value_degrees": 109.1}
{"angle": "C4-C2-C13", "value_degrees": 108.5}
{"angle": "C2-C4-C5", "value_degrees": 117.3}
{"angle": "C4-C5-O6", "value_degrees": 123.3}
{"angle": "C4-C5-C7", "value_degrees": 116.9}
{"angle": "O6-C5-C7", "value_degrees": 119.8}
{"angle": "C5-C7-C8", "value_degrees": 118.0}
{"angle": "C5-C7-C12", "value_degrees": 122.7}
{"angle": "C8-C7-C12", "value_degrees": 119.3}
{"angle": "C7-C8-C9", "value_degrees": 120.4}